Bond lengths and angles, computed (isolated molecules, atoms numbered as in the SMILES, hydrogens last)

NC(=O)COC(=O)c1cccc(C2CC2)c1:

bond: length (Å)
N1-C2: 1.352
C2=O3: 1.216
C2-C4: 1.525
C4-O5: 1.435
O5-C6: 1.340
C6=O7: 1.212
C6-C8: 1.483
C8:C9: 1.395
C9:C10: 1.388
C10:C11: 1.391
C11:C12: 1.396
C12-C13: 1.482
C13-C14: 1.509
C14-C15: 1.496
C12:C16: 1.394
C16:C8: 1.392
C15-C13: 1.509

angle: value (degrees)
N1-C2-O3: 124.0
N1-C2-C4: 115.4
O3-C2-C4: 120.6
C2-C4-O5: 113.3
C4-O5-C6: 117.0
O5-C6-O7: 123.2
O5-C6-C8: 112.5
O7-C6-C8: 124.2
C6-C8-C9: 121.8
C6-C8-C16: 117.5
C9-C8-C16: 120.6
C8-C9-C10: 119.0
C9-C10-C11: 120.3
C10-C11-C12: 121.3

NC(=O)COC(=O)c1cccc(CO)c1:

bond: length (Å)
N1-C2: 1.350
C2=O3: 1.214
C2-C4: 1.514
C4-O5: 1.431
O5-C6: 1.349
C6=O7: 1.204
C6-C8: 1.486
C8:C9: 1.395
C9:C10: 1.386
C10:C11: 1.393
C11:C12: 1.392
C12-C13: 1.507
C13-O14: 1.419
C12:C15: 1.393
C15:C8: 1.391

angle: value (degrees)
N1-C2-O3: 124.2
N1-C2-C4: 116.4
O3-C2-C4: 119.4
C2-C4-O5: 110.2
C4-O5-C6: 114.8
O5-C6-O7: 123.0
O5-C6-C8: 112.4
O7-C6-C8: 124.7
C6-C8-C9: 117.8
C6-C8-C15: 122.0
C9-C8-C15: 120.2
C8-C9-C10: 119.6
C9-C10-C11: 120.0
C10-C11-C12: 120.7

NC(=O)COC(=O)c1cccc([N+](=O)[O-])c1:

bond: length (Å)
N1-C2: 1.350
C2=O3: 1.214
C2-C4: 1.513
C4-O5: 1.434
O5-C6: 1.345
C6=O7: 1.203
C6-C8: 1.488
C8:C9: 1.394
C9:C10: 1.389
C10:C11: 1.390
C11:C12: 1.386
C12-N13: 1.470
N13=O14: 1.222
N13-O15: 1.221
C12:C16: 1.384
C16:C8: 1.391

angle: value (degrees)
N1-C2-O3: 124.3
N1-C2-C4: 116.8
O3-C2-C4: 119.0
C2-C4-O5: 110.6
C4-O5-C6: 114.5
O5-C6-O7: 123.5
O5-C6-C8: 112.4
O7-C6-C8: 124.1
C6-C8-C9: 117.8
C6-C8-C16: 121.9
C9-C8-C16: 120.2
C8-C9-C10: 120.2
C9-C10-C11: 120.2
C10-C11-C12: 118.4

NC(=O)COC(=O)c1ccccc1:

bond: length (Å)
N1-C2: 1.352
C2=O3: 1.216
C2-C4: 1.524
C4-O5: 1.435
O5-C6: 1.339
C6=O7: 1.212
C6-C8: 1.482
C8:C9: 1.394
C9:C10: 1.387
C10:C11: 1.392
C11:C12: 1.391
C12:C13: 1.389
C13:C8: 1.395

angle: value (degrees)
N1-C2-O3: 124.0
N1-C2-C4: 115.5
O3-C2-C4: 120.5
C2-C4-O5: 113.2
C4-O5-C6: 116.9
O5-C6-O7: 123.3
O5-C6-C8: 112.6
O7-C6-C8: 124.1
C6-C8-C9: 117.8
C6-C8-C13: 121.9
C9-C8-C13: 120.3
C8-C9-C10: 119.8
C9-C10-C11: 119.9
C10-C11-C12: 120.2

NC(=O)c1cccc(C(=O)OCC(F)(F)F)c1:

bond: length (Å)
N1-C2: 1.362
C2=O3: 1.216
C2-C4: 1.498
C4:C5: 1.395
C5:C6: 1.388
C6:C7: 1.391
C7:C8: 1.393
C8-C9: 1.482
C9=O10: 1.205
C9-O11: 1.350
O11-C12: 1.418
C12-C13: 1.508
C13-F14: 1.333
C13-F15: 1.332
C13-F16: 1.336
C8:C17: 1.394
C17:C4: 1.390

angle: value (degrees)
N1-C2-O3: 122.3
N1-C2-C4: 116.2
O3-C2-C4: 121.5
C2-C4-C5: 117.4
C2-C4-C17: 123.0
C5-C4-C17: 119.5
C4-C5-C6: 120.4
C5-C6-C7: 120.2
C6-C7-C8: 119.5
C7-C8-C9: 122.2
C7-C8-C17: 120.4
C9-C8-C17: 117.4
C8-C9-O10: 125.1
C8-C9-O11: 112.3